**Effects of one substituent, computed (gas phase, 298.15 K, machine-learned potential, ±0.03 eV)**

**Deprotonation enthalpy**

substituent,molecule,product,deprotonation enthalpy (eV)
carboxymethyl,C=CCCC(CC(=O)O)C(=O)O,C=CCCC(CC(=O)O)C(=O)[O-],13.955
4-(trifluoromethyl)phenyl,C=CCCC(C(=O)O)c1ccc(C(F)(F)F)cc1,C=CCCC(C(=O)[O-])c1ccc(C(F)(F)F)cc1,14.450
silyl,C=CCCC([SiH3])C(=O)O,C=CCCC([SiH3])C(=O)[O-],14.615
4-chlorophenyl,C=CCCC(C(=O)O)c1ccc(Cl)cc1,C=CCCC(C(=O)[O-])c1ccc(Cl)cc1,14.558
4-nitrophenyl,C=CCCC(C(=O)O)c1ccc([N+](=O)[O-])cc1,C=CCCC(C(=O)[O-])c1ccc([N+](=O)[O-])cc1,14.333
H,C=CCCCC(=O)O,C=CCCCC(=O)[O-],14.919

substituent,molecule,product,deprotonation enthalpy (eV)
4-chlorophenyl,CS(=O)c1ccc(-c2ccc(Cl)cc2)[nH]1,CS(=O)c1ccc(-c2ccc(Cl)cc2)[n-]1,14.432
nitro,CS(=O)c1ccc([N+](=O)[O-])[nH]1,CS(=O)c1ccc([N+](=O)[O-])[n-]1,14.029
4-methylphenyl,Cc1ccc(-c2ccc(S(C)=O)[nH]2)cc1,Cc1ccc(-c2ccc(S(C)=O)[n-]2)cc1,14.635
mercapto,CS(=O)c1ccc(S)[nH]1,CS(=O)c1ccc(S)[n-]1,14.625
methylthio,CSc1ccc(S(C)=O)[nH]1,CSc1ccc(S(C)=O)[n-]1,14.624
H,CS(=O)c1ccc[nH]1,CS(=O)c1ccc[n-]1,14.881
bromo,CS(=O)c1ccc(Br)[nH]1,CS(=O)c1ccc(Br)[n-]1,14.400

**Loss of water**

substituent,molecule,product,reaction enthalpy (eV)
propynyl,CC#CCC(=O)CC(O)c1ccccc1,CC#CCC(=O)C=Cc1ccccc1 + O,0.343
isopropyl,CC(C)CC(=O)CC(O)c1ccccc1,CC(C)CC(=O)C=Cc1ccccc1 + O,0.358
H,CC(=O)CC(O)c1ccccc1,CC(=O)C=Cc1ccccc1 + O,0.342
methoxycarbonyl,COC(=O)CC(=O)CC(O)c1ccccc1,COC(=O)CC(=O)C=Cc1ccccc1 + O,0.331
amino,NCC(=O)CC(O)c1ccccc1,NCC(=O)C=Cc1ccccc1 + O,0.337
acetyl,CC(=O)CC(=O)CC(O)c1ccccc1,CC(=O)CC(=O)C=Cc1ccccc1 + O,0.334
carboxymethyl,O=C(O)CCC(=O)CC(O)c1ccccc1,O=C(O)CCC(=O)C=Cc1ccccc1 + O,0.365
isopropenyl,C=C(C)CC(=O)CC(O)c1ccccc1,C=C(C)CC(=O)C=Cc1ccccc1 + O,0.372